Calculated conformers of C#CCCC(=O)NCC(F)F (gas phase, atoms numbered as in the SMILES, hydrogens last, ±0.4 kJ/mol):

| conformer | shape | relative energy (kJ/mol) |
| --- | --- | --- |
| 1 | C2-C3-C4-C5 62°; C3-C4-C5-O6 67°; C4-C5-N7-C8 170°; C5-N7-C8-C9 -81°; N7-C8-C9-F10 178° | 0.00 |
| 2 | C2-C3-C4-C5 178°; C3-C4-C5-O6 -21°; C4-C5-N7-C8 174°; C5-N7-C8-C9 -79°; N7-C8-C9-F10 -62° | 3.51 |